# Heats of reaction, calculated (isolated molecules, 298.15 K, from a machine-learned potential, ±4 kJ/mol)

| reaction | type | heat of reaction (kJ/mol) |
| --- | --- | --- |
| C[Si](C)(CCl)CO[SiH2]Oc1ccccc1 + Cl ⇌ C[Si](C)(C)CO[SiH2]Oc1ccccc1 + ClCl | reverse of the chlorination of a saturated carbon | 109.0 |
| C[Si](C)(C)C(Cl)O[SiH2]Oc1ccccc1 + Cl ⇌ C[Si](C)(C)CO[SiH2]Oc1ccccc1 + ClCl | reverse of the chlorination of a saturated carbon | 136.6 |
| C[Si](C)(C)CO[SiH2]Oc1cccc([N+](=O)[O-])c1 + O ⇌ C[Si](C)(C)CO[SiH2]Oc1ccccc1 + O[N+](=O)[O-] | reverse of the nitration of the aromatic ring with nitric acid | 129.2 |
| C[Si](C)(C)CO[SiH2]Oc1ccccc1[N+](=O)[O-] + O ⇌ C[Si](C)(C)CO[SiH2]Oc1ccccc1 + O[N+](=O)[O-] | reverse of the nitration of the aromatic ring with nitric acid | 112.8 |
| C[Si](C)(CCl)CO[SiH3] + Cl ⇌ C[Si](C)(C)CO[SiH3] + ClCl | reverse of the chlorination of a saturated carbon | 107.6 |
| C[Si](C)(C)C(Cl)O[SiH3] + Cl ⇌ C[Si](C)(C)CO[SiH3] + ClCl | reverse of the chlorination of a saturated carbon | 138.8 |